## Deprotonation enthalpies, calculated (isolated molecules, 298.15 K, ±0.5 kcal/mol)

### CC(CBr)OC(=O)CC(F)(F)F

{"ion_formed": "CC(CBr)OC(=O)[CH-]C(F)(F)F", "atom": "C", "deprotonation_enthalpy_kcal_per_mol": 346.5}

### C=CC(CC(N)=O)=NC

{"ion_formed": "C=CC([CH-]C(N)=O)=NC", "atom": "C", "deprotonation_enthalpy_kcal_per_mol": 352.4}
{"ion_formed": "C=CC(CC([NH-])=O)=NC", "atom": "N", "deprotonation_enthalpy_kcal_per_mol": 353.7}

### O=C1NCC1c1ccncc1

{"ion_formed": "O=C1NC[C-]1c1ccncc1", "atom": "C", "deprotonation_enthalpy_kcal_per_mol": 347.1}
{"ion_formed": "O=C1[N-]CC1c1ccncc1", "atom": "N", "deprotonation_enthalpy_kcal_per_mol": 349.3}

### Cc1cccc2ccc(CO)cc12

{"ion_formed": "Cc1cccc2ccc(C[O-])cc12", "atom": "O", "deprotonation_enthalpy_kcal_per_mol": 366.3}